Calculated electron affinities of radicals (isolated molecules, 298.15 K, ±0.4 kcal/mol):

radical	anion	electron affinity (kcal/mol)
CN=CC[S]	CN=CC[S-]	52.3
[C]#CC(Br)CCl	[C-]#CC(Br)CCl	85.7
[C]#CC(Br)CO	[C-]#CC(Br)CO	87.0
C#CC(Br)C[O]	C#CC(Br)C[O-]	58.7
[C]#CCC(Br)CN	[C-]#CCC(Br)CN	78.4
C#CCC(Br)C[NH]	C#CCC(Br)C[NH-]	34.5